Computed electron affinities of radicals (gas phase, 298.15 K, machine-learned potential, ±0.02 eV):

radical	anion	electron affinity (eV)
N#CC1C[C](C(=O)O)OC1=O	N#CC1C[C-](C(=O)O)OC1=O	2.412
N#C[C]1CC(C(=O)O)OC1=O	N#C[C-]1CC(C(=O)O)OC1=O	3.393
N#CC1CC(C([O])=O)OC1=O	N#CC1CC(C(=O)[O-])OC1=O	4.600